Bonds broken and formed (computed, isolated molecules, 298.15 K, bond dissociation enthalpies in kJ/mol, from a machine-learned potential, ±2 kJ/mol):

CC(N)c1snnc1S + chloromethane (CCl) -> Cc1snnc1S + CC(N)Cl
Broken: C-C in CC(N)c1snnc1S 437.9, C-Cl in chloromethane (CCl) 349.7
Formed: C-C in Cc1snnc1S 465.6, C-Cl in CC(N)Cl 348.3
ΔH = 787.6 - 813.9 = -26.3 kJ/mol

CC(C=O)CC1CC1 + bromine (BrBr) -> CC(C=O)CBr + bromocyclopropane (BrC1CC1)
Broken: C-C in CC(C=O)CC1CC1 412.6, Br-Br in bromine (BrBr) 192.5
Formed: C-Br in CC(C=O)CBr 296.2, C-Br in bromocyclopropane (BrC1CC1) 324.3
ΔH = 605.1 - 620.5 = -15.4 kJ/mol

C=CC(SC)S(C)=O + hydrogen bromide (Br) -> C=CC(Br)S(C)=O + methanethiol (CS)
Broken: C-S in C=CC(SC)S(C)=O 245.2, Br-H in hydrogen bromide (Br) 364.7
Formed: C-Br in C=CC(Br)S(C)=O 228.1, S-H in methanethiol (CS) 360.3
ΔH = 609.9 - 588.4 = 21.5 kJ/mol